Calculated conformers (gas phase, atoms numbered as in the SMILES, hydrogens last, from a machine-learned potential, ±0.4 kJ/mol)

**CC(=O)O[C@H](N)CP(C)C**

conformer: shape | relative energy (kJ/mol)
1: C1-C2-O4-C5 -179°; C2-O4-C5-N6 -71°; O4-C5-N6-H15 -60°; O4-C5-C7-P8 -57°; C5-C7-P8-C9 -167° | 0.0
2: C1-C2-O4-C5 -175°; C2-O4-C5-N6 -138°; O4-C5-N6-H15 62°; O4-C5-C7-P8 -56°; C5-C7-P8-C9 -176° | 4.4

**CC(C)CN(N)c1nnnc(F)c1Cl**

1: C1-C2-C4-N5 56°; C2-C4-N5-N6 -99°; C4-N5-N6-H24 -135°; C4-N5-C7-N8 -147° | 0.0
2: C1-C2-C4-N5 -179°; C2-C4-N5-N6 60°; C4-N5-N6-H24 138°; C4-N5-C7-N8 138° | 0.1
3: C1-C2-C4-N5 65°; C2-C4-N5-N6 69°; C4-N5-N6-H24 -136°; C4-N5-C7-N8 -130° | 0.6
4: C1-C2-C4-N5 178°; C2-C4-N5-N6 -92°; C4-N5-N6-H24 -125°; C4-N5-C7-N8 -1° | 4.9
5: C1-C2-C4-N5 -56°; C2-C4-N5-N6 -60°; C4-N5-N6-H24 76°; C4-N5-C7-N8 5° | 4.9

**C[C@](N)(O)CF**

1: C1-C2-N3-H10 176°; C1-C2-O4-H12 -172°; C1-C2-C5-F6 176° | 0.0
2: C1-C2-N3-H10 -40°; C1-C2-O4-H12 159°; C1-C2-C5-F6 -64° | 3.7
3: C1-C2-N3-H10 45°; C1-C2-O4-H12 85°; C1-C2-C5-F6 -170° | 8.4
4: C1-C2-N3-H10 -60°; C1-C2-O4-H12 169°; C1-C2-C5-F6 -59° | 13.6
5: C1-C2-N3-H10 180°; C1-C2-O4-H12 -73°; C1-C2-C5-F6 64° | 15.0

**C#CCNS(=O)(=O)c1cccc(CO)c1**

1: C2-C3-N4-S5 88°; C3-N4-S5-O6 -175°; N4-S5-C8-C9 97°; C11-C12-C13-O14 -28°; C12-C13-O14-H25 170° | 0.0
2: C2-C3-N4-S5 -86°; C3-N4-S5-O6 -50°; N4-S5-C8-C9 -101°; C11-C12-C13-O14 158°; C12-C13-O14-H25 169° | 0.5
3: C2-C3-N4-S5 179°; C3-N4-S5-O6 178°; N4-S5-C8-C9 -94°; C11-C12-C13-O14 -157°; C12-C13-O14-H25 63° | 2.1
4: C2-C3-N4-S5 180°; C3-N4-S5-O6 -50°; N4-S5-C8-C9 -92°; C11-C12-C13-O14 -5°; C12-C13-O14-H25 -180° | 3.6
5: C2-C3-N4-S5 -179°; C3-N4-S5-O6 178°; N4-S5-C8-C9 -97°; C11-C12-C13-O14 153°; C12-C13-O14-H25 170° | 3.8